**Computed conformers (gas phase, atoms numbered as in the SMILES, hydrogens last, ±0.1 kcal/mol)**

C=CCNC(=O)[C@@H](N)c1ccc(C(F)(F)F)cc1

conformer,shape,energy above the lowest (kcal/mol)
1,C1-C2-C3-N4 -4°; C2-C3-N4-C5 93°; C3-N4-C5-O6 8°; N4-C5-C7-N8 -25°; C5-C7-N8-H26 -69°,0.00
2,C1-C2-C3-N4 121°; C2-C3-N4-C5 103°; C3-N4-C5-O6 8°; N4-C5-C7-N8 -22°; C5-C7-N8-H26 170°,0.37
3,C1-C2-C3-N4 5°; C2-C3-N4-C5 -108°; C3-N4-C5-O6 1°; N4-C5-C7-N8 -25°; C5-C7-N8-H26 171°,0.75
4,C1-C2-C3-N4 5°; C2-C3-N4-C5 -126°; C3-N4-C5-O6 1°; N4-C5-C7-N8 -25°; C5-C7-N8-H26 171°,0.78
5,C1-C2-C3-N4 117°; C2-C3-N4-C5 138°; C3-N4-C5-O6 -1°; N4-C5-C7-N8 -145°; C5-C7-N8-H26 -38°,1.41

C=CCC(=O)OCC#N

conformer,shape,energy above the lowest (kcal/mol)
1,C1-C2-C3-C4 128°; C2-C3-C4-O5 18°; C3-C4-O6-C7 -177°; C4-O6-C7-C8 78°,0.00
2,C1-C2-C3-C4 128°; C2-C3-C4-O5 13°; C3-C4-O6-C7 -178°; C4-O6-C7-C8 179°,0.17
3,C1-C2-C3-C4 127°; C2-C3-C4-O5 16°; C3-C4-O6-C7 -179°; C4-O6-C7-C8 -79°,0.21
4,C1-C2-C3-C4 117°; C2-C3-C4-O5 -118°; C3-C4-O6-C7 -179°; C4-O6-C7-C8 179°,0.33
5,C1-C2-C3-C4 -116°; C2-C3-C4-O5 123°; C3-C4-O6-C7 179°; C4-O6-C7-C8 -178°,0.34

CO[C@@H]1O[C@H]1B(O)O

conformer,shape,energy above the lowest (kcal/mol)
1,C1-O2-C3-O4 -81°; O4-C5-B6-O7 -175°; C5-B6-O7-H14 -179°; C5-B6-O8-H15 -5°; hydrogen bond O8-H···O4 2.24 Å,0.00
2,C1-O2-C3-O4 165°; O4-C5-B6-O7 7°; C5-B6-O7-H14 -5°; C5-B6-O8-H15 -180°; hydrogen bond O7-H···O4 2.26 Å,1.87
3,C1-O2-C3-O4 -78°; O4-C5-B6-O7 32°; C5-B6-O7-H14 -180°; C5-B6-O8-H15 -178°,5.94